# Calculated tautomeric equilibria (isolated molecules, 298.15 K, ±0.6 kcal/mol)

tautomer A: tautomer B | ΔH (A to B) (kcal/mol) | ΔG (A to B) (kcal/mol) | B at equilibrium (%)
- C=CCC(Nc1ccncc1)=C(O)O: C=CCC(Nc1ccncc1)C(=O)O | -20.0 | -19.7 | >99
- C=CC=C(N=c1cc[nH]cc1)C(O)O: C=CCC(Nc1ccncc1)C(=O)O | -30.0 | -29.7 | >99
- C=CC=C(Nc1ccncc1)C(O)O: C=CCC(Nc1ccncc1)C(=O)O | -21.5 | -21.3 | >99
- C=CCC(N=c1cc[nH]cc1)=C(O)O: C=CCC(Nc1ccncc1)C(=O)O | -34.2 | -34.0 | >99